Reaction energies (calculated, gas phase, 298.15 K, machine-learned potential, ±0.6 kcal/mol):

reaction: ΔH (kcal/mol) | Gibbs energy of reaction (kcal/mol)
- Cc1oc(N)cc1N + ClCl -> Nc1cc(N)c(CCl)o1 + Cl: -28.8 | -28.2
- Cc1oc(N)cc1N + ClCl -> Cc1oc(N)c(Cl)c1N + Cl: -28.3 | -28.2